Conformers of Clc1nc(C#C[C@H]2CNC[C@@H]3CCCC[C@@H]32)ns1, computed (isolated molecules, atoms numbered as in the SMILES, hydrogens last, from a machine-learned potential, ±0.4 kJ/mol)

conformer	shape	relative energy (kJ/mol)
1	differs in other angles	0.00
2	differs in other angles	0.00
3	differs in other angles	0.92
4	differs in other angles	3.21
5	differs in other angles	4.78